**Isomers, calculated (gas phase, 298.15 K)**

**C12H21N3O4 (±0.3 kcal/mol)**

{"isomer": "COC(=O)[C@@H](N)[C@@]12CC[C@@H](NN)[C@]1(C(=O)OC)CC2", "delta_h_relative_to_the_lowest_isomer_listed_kcal_per_mol": 0.0}
{"isomer": "COC(=O)[C@@H](N)[C@@]12CC[C@H](NN)[C@]1(C(=O)OC)CC2", "delta_h_relative_to_the_lowest_isomer_listed_kcal_per_mol": 0.4}
{"isomer": "COC(=O)[C@@H](N)[C@@]12CC[C@@H](NN)[C@@]1(C(=O)OC)CC2", "delta_h_relative_to_the_lowest_isomer_listed_kcal_per_mol": 34.3}
{"isomer": "COC(=O)[C@@H](N)[C@@]12CC[C@H](NN)[C@@]1(C(=O)OC)CC2", "delta_h_relative_to_the_lowest_isomer_listed_kcal_per_mol": 35.1}

**C14H19N5O (±0.3 kcal/mol)**

{"isomer": "ONC1(/C=N/c2cnc3[nH]ccc3n2)CCCCCC1", "delta_h_relative_to_the_lowest_isomer_listed_kcal_per_mol": 0.0}
{"isomer": "ONC1(/C=N\\c2cnc3[nH]ccc3n2)CCCCCC1", "delta_h_relative_to_the_lowest_isomer_listed_kcal_per_mol": 2.6}

**C9H11Cl (±0.2 kcal/mol)**

{"isomer": "Cl[C@H]1C=C[C@H](C2CC2)C=C1", "delta_h_relative_to_the_lowest_isomer_listed_kcal_per_mol": 0.0}
{"isomer": "Cl[C@H]1C=C[C@@H](C2CC2)C=C1", "delta_h_relative_to_the_lowest_isomer_listed_kcal_per_mol": 0.1}

**C7H12NOPS (±0.5 kcal/mol)**

{"isomer": "CP(C)CSC(=O)CCC#N", "delta_h_relative_to_the_lowest_isomer_listed_kcal_per_mol": 0.0}
{"isomer": "CCOc1ncsc1P(C)C", "delta_h_relative_to_the_lowest_isomer_listed_kcal_per_mol": 5.0}
{"isomer": "CP(C)COC(=S)CCC#N", "delta_h_relative_to_the_lowest_isomer_listed_kcal_per_mol": 14.3}
{"isomer": "CP(C)COCc1nccs1", "delta_h_relative_to_the_lowest_isomer_listed_kcal_per_mol": 14.5}
{"isomer": "CP(C)c1ccc([S@@](C)=O)[nH]1", "delta_h_relative_to_the_lowest_isomer_listed_kcal_per_mol": 19.3}

**C10H19NOSi (±0.2 kcal/mol)**

{"isomer": "CC(=O)N/C=C\\[C@@H]1C[C@H]1[Si](C)(C)C", "delta_h_relative_to_the_lowest_isomer_listed_kcal_per_mol": 0.0}
{"isomer": "CC(=O)N/C=C\\[C@@H]1C[C@@H]1[Si](C)(C)C", "delta_h_relative_to_the_lowest_isomer_listed_kcal_per_mol": 1.2}
{"isomer": "CC(=O)N/C=C/[C@@H]1C[C@H]1[Si](C)(C)C", "delta_h_relative_to_the_lowest_isomer_listed_kcal_per_mol": 1.8}
{"isomer": "CC(=O)N/C=C/[C@@H]1C[C@@H]1[Si](C)(C)C", "delta_h_relative_to_the_lowest_isomer_listed_kcal_per_mol": 2.5}

**C10H11NO2 (±0.2 kcal/mol)**

{"isomer": "Cc1cccc(/C=C/C[N+](=O)[O-])c1", "delta_h_relative_to_the_lowest_isomer_listed_kcal_per_mol": 0.0}
{"isomer": "Cc1cccc(/C=C\\C[N+](=O)[O-])c1", "delta_h_relative_to_the_lowest_isomer_listed_kcal_per_mol": 1.2}

**C11H12O4 (±0.2 kcal/mol)**

{"isomer": "O=C(C[C@@H]1CO1)[C@H](O)Oc1ccccc1", "delta_h_relative_to_the_lowest_isomer_listed_kcal_per_mol": 0.0}
{"isomer": "O=C(C[C@@H]1CO1)[C@@H](O)Oc1ccccc1", "delta_h_relative_to_the_lowest_isomer_listed_kcal_per_mol": 0.3}

**C13H16ClOP (±0.3 kcal/mol)**

{"isomer": "C=C(CO/C=C\\c1ccc(Cl)cc1)P(C)C", "delta_h_relative_to_the_lowest_isomer_listed_kcal_per_mol": 0.0}
{"isomer": "C=C(CO/C=C/c1ccc(Cl)cc1)P(C)C", "delta_h_relative_to_the_lowest_isomer_listed_kcal_per_mol": 0.7}